**Computed isomers (isolated molecules, 298.15 K, machine-learned potential, ±0.009 eV)**

C12H12O2

isomer                           ΔH relative to the lowest isomer listed (eV)
O[C@H]1C=C[C@@H](Oc2ccccc2)C=C1  0.000
O[C@H]1C=C[C@H](Oc2ccccc2)C=C1   0.018

C7H7BrO

isomer                  ΔH relative to the lowest isomer listed (eV)
CC#C/C=C\[C@@H](Br)C=O  0.000
CC#C/C=C/[C@@H](Br)C=O  0.038